Calculated conformers (gas phase, atoms numbered as in the SMILES, hydrogens last, machine-learned potential, ±0.1 kcal/mol):

**C[C@H]1O[C@@](C)(C(F)(F)F)C[C@@H]1CO**

{"conformer": "1", "shape": "O3-C4-C6-F7 -58°; C10-C11-C12-O13 -58°; C11-C12-O13-H26 178°", "energy_above_the_lowest_kcal_per_mol": 0.00}
{"conformer": "2", "shape": "O3-C4-C6-F7 62°; C10-C11-C12-O13 -180°; C11-C12-O13-H26 -177°", "energy_above_the_lowest_kcal_per_mol": 0.41}
{"conformer": "3", "shape": "O3-C4-C6-F7 -59°; C10-C11-C12-O13 62°; C11-C12-O13-H26 177°", "energy_above_the_lowest_kcal_per_mol": 0.48}
{"conformer": "4", "shape": "O3-C4-C6-F7 -59°; C10-C11-C12-O13 60°; C11-C12-O13-H26 64°", "energy_above_the_lowest_kcal_per_mol": 0.59}
{"conformer": "5", "shape": "O3-C4-C6-F7 61°; C10-C11-C12-O13 178°; C11-C12-O13-H26 74°", "energy_above_the_lowest_kcal_per_mol": 1.42}

**C[C@H]1O[C@H](N)[C@]2(C)CCNC[C@@H]12**

{"conformer": "1", "shape": "O3-C4-N5-H18 57°; C4 on C6 equatorial; C7 on C6 axial; C2 on C12 equatorial", "energy_above_the_lowest_kcal_per_mol": 0.00}
{"conformer": "2", "shape": "O3-C4-N5-H18 54°; C4 on C6 equatorial; C7 on C6 axial; C2 on C12 equatorial", "energy_above_the_lowest_kcal_per_mol": 1.21}
{"conformer": "3", "shape": "O3-C4-N5-H18 -76°; C4 on C6 equatorial; C7 on C6 axial; C2 on C12 equatorial", "energy_above_the_lowest_kcal_per_mol": 3.33}
{"conformer": "4", "shape": "O3-C4-N5-H18 58°", "energy_above_the_lowest_kcal_per_mol": 4.15}
{"conformer": "5", "shape": "O3-C4-N5-H18 58°", "energy_above_the_lowest_kcal_per_mol": 4.82}